Tautomeric equilibria (computed, gas phase, 298.15 K, machine-learned potential, ±0.4 kcal/mol)

tautomer A	tautomer B	ΔH (A to B) (kcal/mol)	ΔG (A to B) (kcal/mol)	B at equilibrium (%)
O=CCN=CCCl	OC=CN=CCCl	-0.7	0.2	40
CC(=O)OC1CCC1=O	C=C(O)OC1CCC1=O	25.5	26.5	<1
CC(=O)OC1CCC1=O	C=C(O)OC1CC=C1O	39.1	39.5	<1
CC(=O)OC1CCC1=O	CC(=O)OC1=C(O)CC1	9.1	9.2	<1
CC(=O)OC1CCC1=O	C=C(O)OC1=C(O)CC1	39.5	40.1	<1
CC(C)C(C=O)CCl	CC(C)C(=CO)CCl	6.0	6.2	<1
CCC(=O)C=CCF	CC=C(O)C=CCF	8.9	8.7	<1